A relaxed molecule: calculated positions (Å); atoms in the order of the SMILES, hydrogens last

## C#CC[C@H]1CC[C@H](c2ccc(Cl)cc2)C1

Triple bond: C1#C2
Aromatic bonds: C8:C9, C8:C14, C9:C10, C10:C11, C11:C13, C13:C14

{"atoms": ["C", "C", "C", "C", "C", "C", "C", "C", "C", "C", "C", "Cl", "C", "C", "C", "H", "H", "H", "H", "H", "H", "H", "H", "H", "H", "H", "H", "H", "H", "H"],
 "positions": [[1.647, -2.78, -2.382], [0.719, -3.052, -1.662], [-0.406, -3.346, -0.774], [-0.642, -2.245, 0.267], [0.54, -2.078, 1.243], [0.608, -0.579, 1.516], [0.309, 0.023, 0.14], [0.036, 1.501, 0.116], [-0.946, 2.071, 0.931], [-1.207, 3.434, 0.901], [-0.48, 4.244, 0.039], [-0.805, 5.946, -0.011], [0.5, 3.71, -0.783], [0.749, 2.342, -0.736], [-0.859, -0.847, -0.359], [2.462, -2.554, -3.024], [-1.305, -3.476, -1.38], [-0.222, -4.296, -0.269], [-1.533, -2.53, 0.827], [0.419, -2.677, 2.145], [1.463, -2.393, 0.753], [-0.171, -0.286, 2.226], [1.565, -0.252, 1.92], [1.173, -0.175, -0.5], [-1.52, 1.446, 1.601], [-1.965, 3.869, 1.536], [1.055, 4.355, -1.447], [1.512, 1.923, -1.377], [-1.802, -0.419, -0.013], [-0.895, -0.881, -1.447]]}